# Bond dissociation enthalpy by substituent (computed, isolated molecules, 298.15 K, from a machine-learned potential, ±2 kJ/mol)

substituent: molecule | product | bond dissociation enthalpy (kJ/mol)
fluoro: CC(=O)Oc1ccc(F)[nH]1 | CC(=O)Oc1[c]cc(F)[nH]1 + [H] | 506.2
phenoxy: CC(=O)Oc1ccc(Oc2ccccc2)[nH]1 | CC(=O)Oc1[c]cc(Oc2ccccc2)[nH]1 + [H] | 505.0
ethynyl: C#Cc1ccc(OC(C)=O)[nH]1 | C#Cc1c[c]c(OC(C)=O)[nH]1 + [H] | 506.4
methylsulfonyl: CC(=O)Oc1ccc(S(C)(=O)=O)[nH]1 | CC(=O)Oc1[c]cc(S(C)(=O)=O)[nH]1 + [H] | 506.5
carbamoyl: CC(=O)Oc1ccc(C(N)=O)[nH]1 | CC(=O)Oc1[c]cc(C(N)=O)[nH]1 + [H] | 505.5
hydroxymethyl: CC(=O)Oc1ccc(CO)[nH]1 | CC(=O)Oc1[c]cc(CO)[nH]1 + [H] | 505.7
vinyl: C=Cc1ccc(OC(C)=O)[nH]1 | C=Cc1c[c]c(OC(C)=O)[nH]1 + [H] | 505.9
methyl: CC(=O)Oc1ccc(C)[nH]1 | CC(=O)Oc1[c]cc(C)[nH]1 + [H] | 505.0
phenyl: CC(=O)Oc1ccc(-c2ccccc2)[nH]1 | CC(=O)Oc1[c]cc(-c2ccccc2)[nH]1 + [H] | 505.6
cyclopropyl: CC(=O)Oc1ccc(C2CC2)[nH]1 | CC(=O)Oc1[c]cc(C2CC2)[nH]1 + [H] | 504.6
acetyl: CC(=O)Oc1ccc(C(C)=O)[nH]1 | CC(=O)Oc1[c]cc(C(C)=O)[nH]1 + [H] | 505.3
H: CC(=O)Oc1ccc[nH]1 | CC(=O)Oc1[c]cc[nH]1 + [H] | 505.2
formyl: CC(=O)Oc1ccc(C=O)[nH]1 | CC(=O)Oc1[c]cc(C=O)[nH]1 + [H] | 506.0
methylthio: CSc1ccc(OC(C)=O)[nH]1 | CSc1c[c]c(OC(C)=O)[nH]1 + [H] | 504.1
2-oxopropyl: CC(=O)Cc1ccc(OC(C)=O)[nH]1 | CC(=O)Cc1c[c]c(OC(C)=O)[nH]1 + [H] | 505.6
bromo: CC(=O)Oc1ccc(Br)[nH]1 | CC(=O)Oc1[c]cc(Br)[nH]1 + [H] | 505.5